# Computed reaction enthalpies from bond strengths (gas phase, 298.15 K, bond dissociation enthalpies in kcal/mol, from a machine-learned potential, ±0.6 kcal/mol)

C#CCOC(=O)C(N)[N+](=O)[O-] + hydrogen peroxide, OO -> C#CCOC(=O)O + NC(O)[N+](=O)[O-]; broken C-C in C#CCOC(=O)C(N)[N+](=O)[O-] 74.0, O-O in hydrogen peroxide, OO 50.1; formed C-O in C#CCOC(=O)O 111.8, C-O in NC(O)[N+](=O)[O-] 85.3; ΔH 124.1 - 197.1 = -73.0 kcal/mol